Proton affinities of COC(=O)CC(=O)NCc1ccc(Cl)cc1, computed (gas phase, 298.15 K, ±0.6 kcal/mol)

ion formed: atom | proton affinity (kcal/mol)
COC(=O)CC(=[OH+])NCc1ccc(Cl)cc1: O | 219.2